## Torsional energies, calculated (isolated molecules, the rest relaxed at each angle, atoms numbered as in the SMILES, hydrogens last, machine-learned potential, ±0.004 eV)

### N#C/C=C/CO

| C3-C4-C5-O6 angle (degrees) | torsional energy (eV) |
| --- | --- |
| -165 | 0.097 |
| -150 | 0.060 |
| -135 | 0.035 |
| -120 | 0.031 |
| -105 | 0.050 |
| -90 | 0.092 |
| -75 | 0.133 |
| -60 | 0.134 |
| -45 | 0.098 |
| -30 | 0.046 |
| -15 | 0.007 |
| 0 | 0.000 |
| 15 | 0.007 |
| 30 | 0.046 |
| 45 | 0.098 |
| 60 | 0.134 |
| 75 | 0.133 |
| 90 | 0.092 |
| 105 | 0.050 |
| 120 | 0.031 |
| 135 | 0.035 |
| 150 | 0.060 |
| 165 | 0.097 |
| 180 | 0.127 |

### C=C[C@@H]1CCC(=O)N1

| C1-C2-C3-C4 angle (degrees) | torsional energy (eV) |
| --- | --- |
| -165 | 0.100 |
| -150 | 0.048 |
| -135 | 0.012 |
| -120 | 0.000 |
| -105 | 0.013 |
| -90 | 0.050 |
| -75 | 0.098 |
| -60 | 0.132 |
| -45 | 0.130 |
| -30 | 0.109 |
| -15 | 0.098 |
| 0 | 0.110 |
| 15 | 0.135 |
| 30 | 0.155 |
| 45 | 0.151 |
| 60 | 0.123 |
| 75 | 0.084 |
| 90 | 0.048 |
| 105 | 0.032 |
| 120 | 0.042 |
| 135 | 0.077 |
| 150 | 0.126 |
| 165 | 0.160 |
| 180 | 0.149 |